**Calculated reaction enthalpies from bond strengths (isolated molecules, 298.15 K, bond dissociation enthalpies in kJ/mol, ±2 kJ/mol)**

O=c1ccn(C2CCC2)cc1 + BrBr -> BrC1CCC1 + O=c1ccn(Br)cc1: ΔH 76 kJ/mol
  broken: C-N in O=c1ccn(C2CCC2)cc1 329, Br-Br in BrBr 192
  formed: C-Br in BrC1CCC1 306, N-Br in O=c1ccn(Br)cc1 139